Calculated isomers (gas phase, 298.15 K)

C15H18N2 (±0.7 kcal/mol)

isomer                                relative enthalpy (kcal/mol)
CN(C)[C@@H]1CCC=C[C@H]1c1ccc(C#N)cc1  29.3
CC(C)(C)c1ccc(Cc2ccccc2)nn1           22.4
c1ccc2c(NC[C@@H]3CCNC3)cccc2c1        10.3
NCc1cccc(NCCc2ccccc2)c1               8.8
NCCNc1cccc(Cc2ccccc2)c1               8.4
c1ccc2cc(NCC3CCCC3)ncc2c1             0.0

C12H15N7OS2 (±0.9 kcal/mol)

isomer                                              relative enthalpy (kcal/mol)
NC[C@@H]1SC[C@@H]([C@@H](/C=N/O)Nc2cc3ncnnc3cn2)S1  65.7
CSc1cnc(NC(=O)N[C@@H]2CCCc3n[nH]nc3S2)nc1           0.0

C7H10ClFO (±0.2 kcal/mol)

isomer                     relative enthalpy (kcal/mol)
O=C[C@@]1(F)CCCC[C@H]1Cl   1.1
O=C[C@@]1(F)CCCC[C@@H]1Cl  0.0

C11H14O (±0.5 kcal/mol)

isomer                      relative enthalpy (kcal/mol)
CC(C)C1=C[C@@H](c2ccco2)C1  49.1
CC(=O)CCc1cccc(C)c1         0.0

C17H22N2S (±0.3 kcal/mol)

isomer                                  relative enthalpy (kcal/mol)
C[C@@H](c1ncc2ccccc2n1)[C@H]1CCCCSCC1   1.3
C[C@@H](c1ncc2ccccc2n1)[C@@H]1CCCCSCC1  0.0

C9H20N2O2S (±0.2 kcal/mol)

isomer                              relative enthalpy (kcal/mol)
CS(=O)(=O)[C@@H]1CCCC[C@H](CCN)N1   0.4
CS(=O)(=O)[C@@H]1CCCC[C@@H](CCN)N1  0.0